Conformers, calculated (gas phase, atoms numbered as in the SMILES, hydrogens last, ±0.004 eV)

**CN(C)[C@@H]1C[C@@H](C[C@H](Cl)[C@@H](C(=O)O)c2ncnc(Cl)n2)CCCS1**

conformer: shape, energy above the lowest (eV)
1: C1-N2-C4-C5 -170°; C5-C6-C7-C8 -77°; C6-C7-C8-Cl9 -177°; C7-C8-C10-C11 42°; C8-C10-C11-O12 28°; hydrogen bond O13-H···N2 1.92 Å, 0.000
2: C1-N2-C4-C5 -167°; C5-C6-C7-C8 -175°; C6-C7-C8-Cl9 180°; C7-C8-C10-C11 52°; C8-C10-C11-O12 17°, 0.005
3: C1-N2-C4-C5 -74°; C5-C6-C7-C8 -60°; C6-C7-C8-Cl9 -66°; C7-C8-C10-C11 59°; C8-C10-C11-O12 -76°; hydrogen bond O13-H···N20 1.80 Å, 0.028
4: C1-N2-C4-C5 68°; C5-C6-C7-C8 -63°; C6-C7-C8-Cl9 81°; C7-C8-C10-C11 -180°; C8-C10-C11-O12 -132°, 0.041
5: C1-N2-C4-C5 64°; C5-C6-C7-C8 -64°; C6-C7-C8-Cl9 85°; C7-C8-C10-C11 -176°; C8-C10-C11-O12 52°, 0.116

**CN(C)[C@@H]1C[C@H](C[C@@H](Cl)[C@@H](C(=O)O)c2ncnc(Cl)n2)CCCS1**

1: C1-N2-C4-C5 61°; C5-C6-C7-C8 54°; C6-C7-C8-Cl9 62°; C7-C8-C10-C11 70°; C8-C10-C11-O12 5°, 0.000
2: C1-N2-C4-C5 -168°; C5-C6-C7-C8 54°; C6-C7-C8-Cl9 68°; C7-C8-C10-C11 -43°; C8-C10-C11-O12 88°, 0.133
3: C1-N2-C4-C5 -163°; C5-C6-C7-C8 133°; C6-C7-C8-Cl9 -60°; C7-C8-C10-C11 69°; C8-C10-C11-O12 -105°; hydrogen bond O13-H···N20 1.89 Å, 0.147
4: C1-N2-C4-C5 60°; C5-C6-C7-C8 54°; C6-C7-C8-Cl9 59°; C7-C8-C10-C11 180°; C8-C10-C11-O12 -52°, 0.178
5: C1-N2-C4-C5 58°; C5-C6-C7-C8 69°; C6-C7-C8-Cl9 73°; C7-C8-C10-C11 -39°; C8-C10-C11-O12 113°, 0.194

**NC/C=C/c1cccc(C(F)F)c1**

1: H14-N1-C2-C3 -65°; N1-C2-C3-C4 124°; C3-C4-C5-C6 -7°; C8-C9-C10-F11 30°, 0.000
2: H14-N1-C2-C3 -175°; N1-C2-C3-C4 -123°; C3-C4-C5-C6 -6°; C8-C9-C10-F11 30°, 0.001
3: H14-N1-C2-C3 176°; N1-C2-C3-C4 124°; C3-C4-C5-C6 170°; C8-C9-C10-F11 28°, 0.003
4: H14-N1-C2-C3 -66°; N1-C2-C3-C4 124°; C3-C4-C5-C6 -179°; C8-C9-C10-F11 -147°, 0.003
5: H14-N1-C2-C3 59°; N1-C2-C3-C4 0°; C3-C4-C5-C6 -167°; C8-C9-C10-F11 38°, 0.006

**NC/C=C\c1cccc(C(F)F)c1**

1: H14-N1-C2-C3 175°; N1-C2-C3-C4 142°; C3-C4-C5-C6 -143°; C8-C9-C10-F11 36°, 0.000
2: H14-N1-C2-C3 51°; N1-C2-C3-C4 93°; C3-C4-C5-C6 -35°; C8-C9-C10-F11 31°, 0.009
3: H14-N1-C2-C3 176°; N1-C2-C3-C4 143°; C3-C4-C5-C6 38°; C8-C9-C10-F11 34°, 0.013
4: H14-N1-C2-C3 -64°; N1-C2-C3-C4 116°; C3-C4-C5-C6 138°; C8-C9-C10-F11 -156°, 0.022
5: H14-N1-C2-C3 64°; N1-C2-C3-C4 108°; C3-C4-C5-C6 -41°; C8-C9-C10-F11 31°, 0.039